Calculated conformers (isolated molecules, atoms numbered as in the SMILES, hydrogens last, ±0.4 kJ/mol)

O=C(Cc1ccc([N+](=O)[O-])cc1)/N=C\[SiH3]

| conformer | shape | relative energy (kJ/mol) |
| --- | --- | --- |
| 1 | O1-C2-C3-C4 -113°; C2-C3-C4-C5 -98°; C6-C7-N8-O9 -179°; O1-C2-N13-C14 45° | 0.00 |
| 2 | O1-C2-C3-C4 -103°; C2-C3-C4-C5 -94°; C6-C7-N8-O9 -1°; O1-C2-N13-C14 51° | 0.09 |
| 3 | O1-C2-C3-C4 103°; C2-C3-C4-C5 91°; C6-C7-N8-O9 -1°; O1-C2-N13-C14 22° | 2.31 |
| 4 | O1-C2-C3-C4 99°; C2-C3-C4-C5 93°; C6-C7-N8-O9 -177°; O1-C2-N13-C14 26° | 2.35 |
| 5 | O1-C2-C3-C4 -4°; C2-C3-C4-C5 -81°; C6-C7-N8-O9 178°; O1-C2-N13-C14 29° | 3.09 |

O=C(Cc1ccccc1)/N=C/C1CCC1

| conformer | shape | relative energy (kJ/mol) |
| --- | --- | --- |
| 1 | O1-C2-C3-C4 -131°; C2-C3-C4-C5 75°; O1-C2-N10-C11 65°; N10-C11-C12-C13 -3° | 0.00 |
| 2 | O1-C2-C3-C4 -112°; C2-C3-C4-C5 -101°; O1-C2-N10-C11 74°; N10-C11-C12-C13 -3° | 0.50 |
| 3 | O1-C2-C3-C4 -112°; C2-C3-C4-C5 73°; O1-C2-N10-C11 81°; N10-C11-C12-C13 137° | 1.00 |
| 4 | O1-C2-C3-C4 111°; C2-C3-C4-C5 105°; O1-C2-N10-C11 -69°; N10-C11-C12-C13 -110° | 1.64 |

O=C(Cc1ccccc1)/N=C\C1CCC1

| conformer | shape | relative energy (kJ/mol) |
| --- | --- | --- |
| 1 | O1-C2-C3-C4 108°; C2-C3-C4-C5 103°; O1-C2-N10-C11 -76°; N10-C11-C12-C13 -127° | 0.00 |
| 2 | O1-C2-C3-C4 109°; C2-C3-C4-C5 83°; O1-C2-N10-C11 -56°; N10-C11-C12-C13 -142° | 8.29 |

O=C(Cc1ccccc1)/N=C/CCO

| conformer | shape | relative energy (kJ/mol) |
| --- | --- | --- |
| 1 | O1-C2-C3-C4 136°; C2-C3-C4-C5 99°; O1-C2-N10-C11 -44°; N10-C11-C12-C13 3°; C11-C12-C13-O14 65°; hydrogen bond O14-H···N10 2.27 Å | 0.00 |
| 2 | O1-C2-C3-C4 120°; C2-C3-C4-C5 102°; O1-C2-N10-C11 -55°; N10-C11-C12-C13 -6°; C11-C12-C13-O14 64°; hydrogen bond O14-H···N10 2.17 Å | 0.72 |
| 3 | O1-C2-C3-C4 -123°; C2-C3-C4-C5 76°; O1-C2-N10-C11 51°; N10-C11-C12-C13 -9°; C11-C12-C13-O14 64°; hydrogen bond O14-H···N10 2.16 Å | 1.87 |
| 4 | O1-C2-C3-C4 -10°; C2-C3-C4-C5 -109°; O1-C2-N10-C11 44°; N10-C11-C12-C13 8°; C11-C12-C13-O14 -64°; hydrogen bond O14-H···N10 2.17 Å | 6.43 |